# Reaction enthalpies from bond strengths, calculated (gas phase, 298.15 K, bond dissociation enthalpies in kJ/mol, machine-learned potential, ±2 kJ/mol)

CC(=O)C(NC(=O)c1ccccc1)[N+](=O)[O-] + hydrogen chloride, Cl → CC(=O)C(Cl)(NC(=O)c1ccccc1)[N+](=O)[O-] + hydrogen, [H][H]
Broken: C-H in CC(=O)C(NC(=O)c1ccccc1)[N+](=O)[O-] 375.3, Cl-H in hydrogen chloride, Cl 431.1
Formed: C-Cl in CC(=O)C(Cl)(NC(=O)c1ccccc1)[N+](=O)[O-] 278.6, H-H in hydrogen, [H][H] 435.4
ΔH = 806.4 - 714.0 = 92.4 kJ/mol

CCN1CCOC(S)C1 + hydrogen sulfide, S → CCS + SC1CNCCO1
Broken: C-N in CCN1CCOC(S)C1 340.5, S-H in hydrogen sulfide, S 380.5
Formed: C-S in CCS 310.7, N-H in SC1CNCCO1 400.7
ΔH = 721.0 - 711.4 = 9.6 kJ/mol